Enthalpies of homolysis of C=CC=CC(C)C, calculated (gas phase, 298.15 K, from a machine-learned potential, ±1.8 kJ/mol):

bond: radicals formed, enthalpy of homolysis (kJ/mol)
- C-C: [CH]=C (vinyl radical) + [CH]=CC(C)C, 485
- C-H: [CH]=CC=CC(C)C + [H] (hydrogen atom), 467
- C-H: C=CC=[C]C(C)C + [H] (hydrogen atom), 456
- C-H: [CH2]C(C)C=CC=C + [H] (hydrogen atom), 427
- C-H: C=C[C]=CC(C)C + [H] (hydrogen atom), 426
- C-H: C=[C]C=CC(C)C + [H] (hydrogen atom), 424
- C-C: [CH]=CC=C + C[CH]C (isopropyl radical), 419
- C-H: C=CC=C[C](C)C + [H] (hydrogen atom), 325
- C-C: C=CC=C[CH]C + [CH3] (methyl radical), 287